Calculated geometry and vibrations (gas phase, Å, at the energy minimum)

C#C[C@@H]1CCCN[C@H]1P(C)C, C9H16NP

Frequencies (harmonic, cm-1): 41, 82, 117, 142, 152, 172, 206, 233, 243, 268, 288, 320, 372, 396, 453, 500, 564, 642, 645, 689, 700, 730, 736, 793, 811, 830, 866, 876, 898, 920, 949, 966, 974, 1013, 1056, 1076, 1128, 1146, 1188, 1212, 1250, 1298, 1306, 1315, 1329, 1352, 1359, 1381, 1394, 1399, 1465, 1467, 1476, 1482, 1484, 1488, 1496, 1501, 2161, 3020, 3025, 3027, 3032, 3037, 3038, 3051, 3081, 3092, 3096, 3109, 3112, 3125, 3142, 3460, 3496
Zero-point energy: 615 kJ/mol
Entropy at 298.15 K (vibrations below 60 cm^-1 counted as 60): 458.2 J/(mol K)
Rotational constants (GHz): 1.398, 0.724, 0.625

27
C#C[C@@H]1CCCN[C@H]1P(C)C
C -0.21 -0.09 -0.49
P -1.64 0.84 0.26
H -0.72 3.03 -0.34
C -2.98 0.01 -0.67
H -3.92 0.53 -0.48
H 0.32 -2.03 -0.70
H 2.50 0.75 1.53
H 1.65 -1.29 2.73
N -0.29 -1.49 -0.09
H -1.33 2.18 -1.78
C 1.16 0.56 -0.16
H -2.45 2.93 -0.63
C 2.19 -0.01 -1.04
H -0.67 -1.27 1.94
C 1.52 0.33 1.32
H -2.78 0.02 -1.75
H -3.06 -1.01 -0.33
C 1.46 -1.15 1.67
H 2.24 -1.68 1.12
C 3.01 -0.52 -1.76
H -0.35 -0.06 -1.58
H 0.79 0.88 1.93
H 1.11 1.63 -0.36
C 0.10 -1.73 1.30
H 0.07 -2.80 1.48
C -1.51 2.39 -0.73
H 3.75 -0.94 -2.40

C#C[C@@H]1CCCNS[C@H]1OC(F)(F)F, C8H10F3NOS

Frequencies (harmonic, cm-1): 39, 42, 61, 104, 119, 161, 203, 233, 274, 295, 301, 331, 377, 397, 460, 477, 492, 555, 615, 621, 637, 649, 653, 664, 666, 742, 788, 840, 881, 884, 928, 959, 1007, 1035, 1059, 1120, 1132, 1168, 1186, 1211, 1227, 1267, 1280, 1304, 1316, 1333, 1348, 1384, 1393, 1403, 1416, 1458, 1488, 1492, 1500, 2172, 3027, 3033, 3038, 3055, 3072, 3085, 3096, 3104, 3458, 3544
Zero-point energy: 471 kJ/mol
Entropy at 298.15 K (vibrations below 60 cm^-1 counted as 60): 483.2 J/(mol K)
Rotational constants (GHz): 1.005, 0.413, 0.393

24
C#C[C@@H]1CCCNS[C@H]1OC(F)(F)F
F 3.30 -1.42 1.23
C 0.18 1.08 0.02
H 0.32 0.07 -1.86
F 3.82 0.55 0.59
C 3.25 -0.59 0.18
H -2.29 2.58 2.38
C -0.80 1.65 0.95
O 2.01 -0.40 -0.27
H -2.61 -2.03 -0.68
N -1.39 -1.38 0.87
H -1.94 -0.64 1.31
H -2.52 0.44 -0.79
F 3.99 -1.09 -0.79
S 0.17 -1.41 1.44
C -0.44 0.63 -1.32
H -0.62 1.54 -1.89
H 1.59 0.50 1.54
H -0.88 -2.13 -0.98
H -2.07 -0.33 -2.30
C -1.60 2.14 1.71
C 1.05 0.02 0.72
C -1.74 -0.16 -1.27
H 0.89 1.87 -0.22
C -1.66 -1.50 -0.56

C#C[C@@H]1CCCO[C@H]1C=C, C9H12O

Frequencies (harmonic, cm-1): 87, 95, 131, 172, 236, 259, 324, 379, 399, 441, 466, 516, 566, 596, 645, 652, 661, 853, 870, 905, 940, 952, 960, 1012, 1022, 1046, 1053, 1117, 1125, 1136, 1172, 1212, 1243, 1297, 1306, 1319, 1327, 1356, 1366, 1384, 1396, 1416, 1452, 1484, 1496, 1511, 1695, 2169, 2951, 2986, 3032, 3042, 3043, 3090, 3098, 3112, 3160, 3179, 3257, 3462
Zero-point energy: 494 kJ/mol
Entropy at 298.15 K (vibrations below 60 cm^-1 counted as 60): 400.4 J/(mol K)
Rotational constants (GHz): 1.537, 1.384, 0.776

22
C#C[C@@H]1CCCO[C@H]1C=C
H -2.38 -0.72 -1.08
H -1.08 -0.56 1.02
C 1.62 -0.39 1.31
C 0.77 0.05 0.15
H 2.63 0.03 3.10
C -0.09 -3.35 -0.22
C -0.19 1.94 -0.85
H 0.09 -4.39 -0.34
H -2.07 1.69 -1.86
C -0.31 -2.18 -0.06
C -1.41 -0.22 -1.08
H 1.88 -1.44 1.31
C 2.02 0.41 2.29
H 1.31 -0.14 -0.78
O 0.51 1.43 0.27
C -1.56 1.29 -0.98
H 0.39 1.76 -1.76
H 1.77 1.46 2.29
C -0.56 -0.74 0.08
H -2.16 1.55 -0.10
H -0.27 3.01 -0.69
H -0.91 -0.48 -2.02

C#C[C@@H]1CCCO[C@H]1S(C)(=O)=O, C8H12O3S

Frequencies (harmonic, cm-1): 40, 81, 107, 129, 169, 208, 244, 247, 272, 290, 331, 358, 421, 463, 475, 486, 524, 544, 570, 653, 664, 757, 804, 850, 897, 916, 963, 976, 980, 999, 1042, 1075, 1116, 1126, 1147, 1179, 1211, 1245, 1268, 1304, 1324, 1331, 1349, 1360, 1383, 1387, 1396, 1414, 1455, 1463, 1485, 1497, 1512, 2181, 2999, 3012, 3038, 3048, 3060, 3067, 3098, 3107, 3124, 3167, 3199, 3465
Zero-point energy: 509 kJ/mol
Entropy at 298.15 K (vibrations below 60 cm^-1 counted as 60): 452.0 J/(mol K)
Rotational constants (GHz): 1.127, 0.797, 0.534

24
C#C[C@@H]1CCCO[C@H]1S(C)(=O)=O
C 2.89 0.20 1.95
H 3.66 -0.01 2.66
H 1.02 2.81 0.43
H -0.54 2.38 -1.46
C -0.89 2.25 -0.43
H -1.43 3.16 -0.15
C 0.96 0.67 0.18
C 0.28 2.01 0.50
C -0.81 -2.91 -0.94
H 1.38 0.71 -0.83
O 1.42 -1.72 -1.56
H -1.52 -2.98 -0.12
O -1.15 -0.13 -0.73
O 1.16 -2.66 0.73
H -0.06 1.99 1.54
H -2.64 1.16 -1.10
H -2.26 0.96 0.62
H -0.43 -3.89 -1.20
C -1.83 1.07 -0.38
S 0.60 -2.00 -0.41
C -0.10 -0.43 0.17
H -1.26 -2.42 -1.80
H -0.48 -0.61 1.18
C 2.03 0.39 1.14